## Computed conformers of CC(=O)N[C@@H]1C[C@@H]1OCCNO (isolated molecules, atoms numbered as in the SMILES, hydrogens last, ±0.4 kJ/mol)

| conformer | shape | energy above the lowest (kJ/mol) |
| --- | --- | --- |
| 1 | C1-C2-N4-C5 180°; C2-N4-C5-C6 -95°; C6-C7-O8-C9 -155°; C7-O8-C9-C10 159°; O8-C9-C10-N11 -56° | 0.00 |
| 2 | C1-C2-N4-C5 177°; C2-N4-C5-C6 159°; C6-C7-O8-C9 -162°; C7-O8-C9-C10 178°; O8-C9-C10-N11 60° | 1.54 |
| 3 | C1-C2-N4-C5 -178°; C2-N4-C5-C6 -131°; C6-C7-O8-C9 -160°; C7-O8-C9-C10 -176°; O8-C9-C10-N11 61° | 5.03 |
| 4 | C1-C2-N4-C5 179°; C2-N4-C5-C6 -97°; C6-C7-O8-C9 80°; C7-O8-C9-C10 179°; O8-C9-C10-N11 -65° | 5.26 |
| 5 | C1-C2-N4-C5 -4°; C2-N4-C5-C6 175°; C6-C7-O8-C9 -167°; C7-O8-C9-C10 154°; O8-C9-C10-N11 -68° | 9.36 |